Reaction enthalpies from bond strengths, calculated (isolated molecules, 298.15 K, bond dissociation enthalpies in kcal/mol, from a machine-learned potential, ±0.5 kcal/mol)

CCNc1cccnc1 + Cl (hydrogen chloride) → CC(Cl)Nc1cccnc1 + [H][H] (hydrogen)
Broken: C-H in CCNc1cccnc1 90.8, Cl-H in Cl (hydrogen chloride) 103.0
Formed: C-Cl in CC(Cl)Nc1cccnc1 80.1, H-H in [H][H] (hydrogen) 104.1
ΔH = 193.8 - 184.2 = 9.6 kcal/mol

CCNc1nc(Cl)cs1 + ClCl (chlorine) → CCNc1nc(Cl)c(Cl)s1 + Cl (hydrogen chloride)
Broken: C-H in CCNc1nc(Cl)cs1 119.0, Cl-Cl in ClCl (chlorine) 57.8
Formed: C-Cl in CCNc1nc(Cl)c(Cl)s1 97.6, H-Cl in Cl (hydrogen chloride) 103.0
ΔH = 176.8 - 200.6 = -23.8 kcal/mol

CCOB(O)c1nnn(C(F)F)c1C=NO + C (methane) → CC (ethane) + COB(O)c1nnn(C(F)F)c1C=NO
Broken: C-C in CCOB(O)c1nnn(C(F)F)c1C=NO 89.4, C-H in C (methane) 104.7
Formed: C-C in CC (ethane) 90.0, C-H in COB(O)c1nnn(C(F)F)c1C=NO 98.0
ΔH = 194.1 - 188.0 = 6.1 kcal/mol